# Computed binding of pairs of molecules (gas phase, best geometry found, against the relaxed molecules far apart, from a machine-learned potential, ±0.4 kJ/mol)

pair: interaction energy (kJ/mol); closest contact
C#C[C@@H](O)S with Br: -17.2; O···H 1.98 Å
OCC[C@@H]1C=N1 with Cl: -19.1; N···H 1.92 Å
CN with CC(N)=O: -38.3; N···H 2.00 Å
NCCBr with F: -56.3; N···H 1.65 Å
CO/C=C/Br with CC(C)=O: -20.6; H···O 2.20 Å
Brc1ccon1 with Fc1ccccc1: -19.9; O···H 3.13 Å
[SiH3]/C=C/Br with c1cnc[nH]1: -23.0; H···C 2.85 Å
BCO with C=C: -38.6; B···C 1.97 Å
c1c[nH]cn1 with C=O: -24.1; H···O 2.01 Å
CCC(O)=C=O with c1cc[nH]c1: -32.1; H···C 2.31 Å
CCC(=S)CBr with c1ccsc1: -17.5; H···C 2.61 Å
[SiH3]c1ccco1 with C1CO1: -16.7; H···H 2.47 Å